# Bond dissociation enthalpies, calculated (gas phase, 298.15 K, machine-learned potential, ±0.5 kcal/mol)

## CN(C)CC(=O)CC#N

| bond | radicals formed | bond dissociation enthalpy (kcal/mol) |
| --- | --- | --- |
| C-C | [CH2]C(=O)CN(C)C + [C]#N | 112.9 |
| C-H | [CH2]N(C)CC(=O)CC#N + hydrogen atom, [H] | 92.7 |
| C-H | CN(C)CC(=O)[CH]C#N + hydrogen atom, [H] | 90.1 |
| C-N | methyl radical, [CH3] + C[N]CC(=O)CC#N | 79.0 |
| C-C | [CH2]N(C)C + N#CC[C]=O | 78.4 |
| C-H | CN(C)[CH]C(=O)CC#N + hydrogen atom, [H] | 75.6 |
| C-C | CN(C)C[C]=O + [CH2]C#N | 74.3 |
| C-N | C[N]C + [CH2]C(=O)CC#N | 73.4 |

## CS(=O)(=O)CS(=O)(=O)O

| bond | radicals formed | bond dissociation enthalpy (kcal/mol) |
| --- | --- | --- |
| O-H | CS(=O)(=O)CS([O])(=O)=O + hydrogen atom, [H] | 115.1 |
| C-H | [CH2]S(=O)(=O)CS(=O)(=O)O + hydrogen atom, [H] | 105.2 |
| C-H | CS(=O)(=O)[CH]S(=O)(=O)O + hydrogen atom, [H] | 104.6 |
| O-S | CS(=O)(=O)C[S](=O)=O + hydroxyl radical, [OH] | 95.3 |
| C-S | [CH2]S(C)(=O)=O + O=[S](=O)O | 80.0 |
| C-S | methyl radical, [CH3] + O=[S](=O)CS(=O)(=O)O | 76.8 |
| C-S | C[S](=O)=O + [CH2]S(=O)(=O)O | 73.4 |

## N#Cc1[nH]ncc1S

| bond | radicals formed | bond dissociation enthalpy (kcal/mol) |
| --- | --- | --- |
| C-C | [C]#N + Sc1[c][nH]nc1 | 138.3 |
| C-H | N#Cc1[nH]n[c]c1S + hydrogen atom, [H] | 119.0 |
| N-H | N#CC1=C(S)C=N[N]1 + hydrogen atom, [H] | 99.2 |
| C-S | N#Cc1[c]cn[nH]1 + sulfanyl radical, [SH] | 94.8 |
| S-H | N#Cc1[nH]ncc1[S] + hydrogen atom, [H] | 79.3 |